Distorted molecules, calculated positions (bohr), relaxed positions (bohr), forces (hartree/bohr, ±0.00018) and work on the way back, half of force times distance (hartree). Atoms in the order of the SMILES, hydrogens last

C=C(C)[C@H]1C=CCC[C@@H]1c1ccc(Cl)cc1

Positions:
C1 -2.616 4.482 1.400
C2 -1.187 2.686 2.374
C3 -1.818 1.345 4.746
C4 1.221 1.868 0.959
C5 3.516 2.416 2.599
C6 5.473 0.830 2.812
C7 5.711 -1.600 1.257
C8 3.783 -1.628 -0.810
C9 1.062 -0.911 0.201
C10 -0.942 -1.323 -1.674
C11 -2.997 -2.945 -1.119
C12 -4.952 -3.415 -2.858
C13 -4.852 -2.146 -5.222
Cl14 -7.151 -2.661 -7.421
C15 -2.769 -0.637 -5.882
C16 -0.867 -0.257 -4.083
H17 -2.217 5.403 -0.335
H18 -4.394 4.986 2.463
H19 -3.425 2.150 5.694
H20 -2.296 -0.631 4.509
H21 -0.232 1.421 6.097
H22 1.330 3.005 -0.668
H23 3.478 4.057 3.740
H24 7.034 1.265 4.046
H25 5.431 -3.203 2.536
H26 7.574 -1.796 0.533
H27 4.320 -0.415 -2.307
H28 3.679 -3.641 -1.654
H29 0.716 -2.069 1.759
H30 -3.082 -3.812 0.690
H31 -6.572 -4.561 -2.390
H32 -2.732 0.190 -7.648
H33 0.742 0.961 -4.616

Relaxed positions:
C1 -2.670 4.473 1.420
C2 -1.184 2.673 2.372
C3 -1.805 1.358 4.808
C4 1.205 1.881 1.023
C5 3.501 2.376 2.644
C6 5.483 0.824 2.796
C7 5.691 -1.578 1.306
C8 3.734 -1.687 -0.803
C9 1.130 -0.906 0.182
C10 -0.940 -1.362 -1.716
C11 -2.989 -2.909 -1.133
C12 -4.930 -3.323 -2.856
C13 -4.815 -2.168 -5.203
Cl14 -7.222 -2.656 -7.367
C15 -2.793 -0.622 -5.846
C16 -0.876 -0.229 -4.098
H17 -2.221 5.395 -0.348
H18 -4.377 5.059 2.380
H19 -3.416 2.242 5.727
H20 -2.266 -0.625 4.485
H21 -0.198 1.402 6.102
H22 1.351 3.051 -0.678
H23 3.491 4.111 3.732
H24 7.038 1.312 4.037
H25 5.459 -3.200 2.570
H26 7.592 -1.741 0.521
H27 4.292 -0.409 -2.327
H28 3.640 -3.583 -1.606
H29 0.732 -2.062 1.849
H30 -3.079 -3.810 0.702
H31 -6.514 -4.524 -2.387
H32 -2.734 0.259 -7.687
H33 0.691 0.981 -4.610

Forces:
C1 -0.0404 0.0075 0.0280
C2 0.0224 -0.0117 -0.0157
C3 0.0085 -0.0021 0.0184
C4 -0.0121 -0.0036 0.0452
C5 0.0017 -0.0265 -0.0083
C6 0.0020 -0.0097 -0.0134
C7 -0.0172 0.0160 0.0279
C8 -0.0312 -0.0545 -0.0029
C9 0.0464 0.0210 -0.0292
C10 -0.0271 -0.0206 -0.0175
C11 -0.0013 0.0116 -0.0221
C12 0.0137 0.0254 -0.0114
C13 0.0212 -0.0093 0.0206
Cl14 -0.0108 -0.0014 -0.0073
C15 -0.0107 -0.0235 0.0498
C16 0.0074 0.0118 -0.0106
H17 0.0032 0.0069 -0.0114
H18 0.0209 -0.0013 -0.0172
H19 -0.0075 0.0082 0.0019
H20 0.0028 -0.0058 -0.0061
H21 -0.0037 -0.0015 -0.0055
H22 0.0011 0.0140 -0.0252
H23 -0.0016 0.0169 0.0077
H24 0.0014 0.0026 0.0039
H25 -0.0004 -0.0004 -0.0008
H26 0.0174 0.0005 -0.0075
H27 0.0039 0.0158 -0.0160
H28 0.0009 0.0307 0.0107
H29 -0.0053 -0.0167 0.0302
H30 -0.0005 -0.0070 0.0132
H31 0.0012 -0.0022 0.0000
H32 0.0036 0.0165 -0.0333
H33 -0.0101 -0.0077 0.0037

Work:
C1 0.0013
C2 0.0001
C3 0.0006
C4 0.0015
C5 0.0003
C6 0.0001
C7 0.0010
C8 0.0024
C9 0.0019
C10 0.0007
C11 0.0004
C12 0.0013
C13 0.0007
Cl14 0.0002
C15 0.0008
C16 0.0002
H17 0.0000
H18 0.0008
H19 0.0004
H20 0.0001
H21 -0.0001
H22 0.0005
H23 0.0004
H24 0.0000
H25 0.0000
H26 0.0002
H27 0.0002
H28 0.0011
H29 0.0013
H30 0.0001
H31 0.0000
H32 0.0012
H33 0.0002

Sum of the work: 0.0201 hartree. Energy above the relaxed shape: 0.0202 hartree

COCC#CCC(C)=O

Positions:
C1 -2.557 3.232 -3.474
O2 0.097 3.653 -3.432
C3 1.474 1.539 -4.046
C4 1.356 -0.461 -1.994
C5 1.120 -1.973 -0.364
C6 0.870 -3.776 1.751
C7 -0.353 -2.666 3.986
C8 0.565 -0.138 4.868
O9 -1.978 -3.776 5.160
H10 -3.527 4.965 -3.049
H11 -3.205 1.837 -2.069
H12 -3.098 2.495 -5.329
H13 3.415 2.267 -4.248
H14 0.944 0.761 -5.849
H15 -0.229 -5.397 1.213
H16 2.746 -4.480 2.241
H17 0.049 1.406 3.378
H18 2.635 -0.077 4.958
H19 -0.290 0.434 6.698

Relaxed positions:
C1 -2.584 3.217 -3.478
O2 0.038 3.725 -3.473
C3 1.485 1.561 -4.034
C4 1.340 -0.379 -2.055
C5 1.167 -1.946 -0.409
C6 0.897 -3.762 1.650
C7 -0.343 -2.636 4.005
C8 0.550 -0.071 4.839
O9 -1.927 -3.825 5.137
H10 -3.536 4.989 -3.083
H11 -3.082 1.827 -2.035
H12 -3.191 2.509 -5.325
H13 3.426 2.205 -4.243
H14 0.882 0.740 -5.837
H15 -0.220 -5.391 1.076
H16 2.763 -4.446 2.217
H17 0.004 1.336 3.438
H18 2.607 -0.037 4.946
H19 -0.273 0.383 6.661

Forces:
C1 0.0016 -0.0161 0.0001
O2 -0.0255 0.0174 0.0077
C3 0.0267 -0.0143 0.0228
C4 0.0050 0.0471 -0.0558
C5 -0.0038 -0.0380 0.0414
C6 0.0113 -0.0028 -0.0296
C7 -0.0097 0.0156 0.0344
C8 -0.0074 0.0414 -0.0157
O9 -0.0004 -0.0046 -0.0058
H10 0.0012 0.0092 -0.0028
H11 0.0084 0.0019 -0.0015
H12 -0.0023 0.0040 -0.0003
H13 -0.0047 -0.0097 0.0026
H14 -0.0067 -0.0073 -0.0084
H15 -0.0050 -0.0075 -0.0050
H16 0.0009 0.0020 0.0034
H17 0.0078 -0.0283 0.0249
H18 -0.0041 -0.0015 0.0013
H19 0.0066 -0.0086 -0.0138

Work:
C1 0.0001
O2 0.0012
C3 0.0001
C4 0.0036
C5 -0.0015
C6 0.0016
C7 0.0005
C8 0.0017
O9 0.0002
H10 0.0002
H11 0.0005
H12 0.0001
H13 0.0003
H14 0.0002
H15 0.0003
H16 0.0000
H17 0.0016
H18 0.0000
H19 0.0005

Sum of the work: 0.0112 hartree. Energy above the relaxed shape: 0.0113 hartree